# Computed conformers (isolated molecules, atoms numbered as in the SMILES, hydrogens last, ±0.1 kcal/mol)

## C[C@H](CN)C1CC1

conformer: shape | relative energy (kcal/mol)
1: C1-C2-C3-N4 174°; C2-C3-N4-H14 63°; C1-C2-C5-C6 -79° | 0.00
2: C1-C2-C3-N4 62°; C2-C3-N4-H14 -73°; C1-C2-C5-C6 -153° | 0.34
3: C1-C2-C3-N4 176°; C2-C3-N4-H14 55°; C1-C2-C5-C6 -148° | 0.36
4: C1-C2-C3-N4 61°; C2-C3-N4-H14 56°; C1-C2-C5-C6 -154° | 0.47
5: C1-C2-C3-N4 -60°; C2-C3-N4-H14 -168°; C1-C2-C5-C6 -81° | 0.71

## CC[C@](N)(O)CC#N

1: C1-C2-C3-N4 179°; C2-C3-N4-H14 51°; C2-C3-O5-H16 74°; C2-C3-C6-C7 -59° | 0.00
2: C1-C2-C3-N4 60°; C2-C3-N4-H14 52°; C2-C3-O5-H16 75°; C2-C3-C6-C7 -64° | 0.34
3: C1-C2-C3-N4 61°; C2-C3-N4-H14 48°; C2-C3-O5-H16 83°; C2-C3-C6-C7 -172° | 0.95
4: C1-C2-C3-N4 -178°; C2-C3-N4-H14 -173°; C2-C3-O5-H16 70°; C2-C3-C6-C7 -172° | 1.21
5: C1-C2-C3-N4 179°; C2-C3-N4-H14 -170°; C2-C3-O5-H16 -66°; C2-C3-C6-C7 78° | 1.42

## O=C(O)c1ccnc(Br)c1

1: O1-C2-O3-H11 0°; O1-C2-C4-C5 0° | 0.00
2: O1-C2-O3-H11 0°; O1-C2-C4-C5 179° | 0.14
3: O1-C2-O3-H11 -173°; O1-C2-C4-C5 22° | 6.33
4: O1-C2-O3-H11 173°; O1-C2-C4-C5 157° | 6.59

## O=C1N[C@H](O)[C@H]1CF

1: N3-C4-O5-H11 -47°; C4-C6-C7-F8 45° | 0.00
2: N3-C4-O5-H11 -50°; C4-C6-C7-F8 -74° | 0.70
3: N3-C4-O5-H11 94°; C4-C6-C7-F8 -72° | 1.91
4: N3-C4-O5-H11 -50°; C4-C6-C7-F8 180° | 2.50